Calculated electron affinities of radicals (isolated molecules, 298.15 K, ±0.02 eV)

radical,anion,electron affinity (eV)
CC(C)(CBr)C([O])=O,CC(C)(CBr)C(=O)[O-],3.827
[CH2]S(=O)(=O)C(C)(C)CBr,[CH2-]S(=O)(=O)C(C)(C)CBr,2.663
CC(C)([CH]C#N)C(=O)O,CC(C)([CH-]C#N)C(=O)O,2.094
CC(C)(CC#N)C([O])=O,CC(C)(CC#N)C(=O)[O-],3.964
CC(C)([CH]C#N)C(F)(F)F,CC(C)([CH-]C#N)C(F)(F)F,1.941
CC(C)([CH]C#N)C1CC1,CC(C)([CH-]C#N)C1CC1,1.628
CC(C)([CH]C(=O)O)C(=O)O,CC(C)([CH-]C(=O)O)C(=O)O,2.739
CC(C)(CC([O])=O)C(=O)O,CC(C)(CC(=O)[O-])C(=O)O,3.677
CC(C)(CC(=O)O)C([O])=O,CC(C)(CC(=O)O)C(=O)[O-],4.384